**Computed conformers (gas phase, atoms numbered as in the SMILES, hydrogens last, ±0.004 eV)**

O=C1OC[C@H](c2cccs2)[C@H]1c1ccc(Cl)cc1

conformer,shape,energy above the lowest (eV)
1,C4-C5-C6-C7 129°; C5-C11-C12-C13 -92°,0.000
2,C4-C5-C6-C7 -51°; C5-C11-C12-C13 -89°,0.029
3,C4-C5-C6-C7 -10°; C5-C11-C12-C13 69°,0.050
4,C4-C5-C6-C7 -86°; C5-C11-C12-C13 -7°,0.062
5,C4-C5-C6-C7 -35°; C5-C11-C12-C13 -85°,0.085

C[C@H](Br)CC(F)(F)F

conformer,shape,energy above the lowest (eV)
1,C1-C2-C4-C5 -67°; C2-C4-C5-F6 -170°,0.000
2,C1-C2-C4-C5 -161°; C2-C4-C5-F6 174°,0.041
3,C1-C2-C4-C5 48°; C2-C4-C5-F6 -68°,0.094

O=C[C@H]1CNC[C@H]1NOCO

conformer,shape,energy above the lowest (eV)
1,O1-C2-C3-C4 136°; C6-C7-N8-O9 -68°; C7-N8-O9-C10 -121°; N8-O9-C10-O11 -67°; O9-C10-O11-H23 72°,0.000
2,O1-C2-C3-C4 134°; C6-C7-N8-O9 -147°; C7-N8-O9-C10 -113°; N8-O9-C10-O11 82°; O9-C10-O11-H23 -91°; hydrogen bond O11-H···O1 1.89 Å,0.001
3,O1-C2-C3-C4 -121°; C6-C7-N8-O9 -60°; C7-N8-O9-C10 -121°; N8-O9-C10-O11 -68°; O9-C10-O11-H23 67°; hydrogen bond N8-H···O1 2.16 Å,0.051
4,O1-C2-C3-C4 17°; C6-C7-N8-O9 73°; C7-N8-O9-C10 180°; N8-O9-C10-O11 -70°; O9-C10-O11-H23 -71°,0.072
5,O1-C2-C3-C4 125°; C6-C7-N8-O9 66°; C7-N8-O9-C10 135°; N8-O9-C10-O11 -62°; O9-C10-O11-H23 -62°; hydrogen bond O11-H···O1 1.96 Å,0.102